**Conformers of F[C@]12CC[C@H](/C=C\[C@@H]3CCCO3)CN[C@@H]1OCNC2 (computed, gas phase, atoms numbered as in the SMILES, hydrogens last, from a machine-learned potential, ±0.4 kJ/mol)**

conformer	shape	ΔE (kJ/mol)
1	C4-C5-C6-C7 121°; C6-C7-C8-C9 -114°; F1 on C2 axial; C3 on C2 equatorial; N14 on C15 equatorial	0.0
2	C4-C5-C6-C7 92°; C6-C7-C8-C9 -117°; F1 on C2 axial; C3 on C2 equatorial; N14 on C15 equatorial	7.0
3	C4-C5-C6-C7 -59°; C6-C7-C8-C9 -121°; F1 on C2 axial; C3 on C2 equatorial; N14 on C15 equatorial	8.8
4	C4-C5-C6-C7 -56°; C6-C7-C8-C9 -124°; F1 on C2 axial; C3 on C2 equatorial; N14 on C15 equatorial	8.8
5	C4-C5-C6-C7 -63°; C6-C7-C8-C9 103°; F1 on C2 axial; C3 on C2 equatorial; N14 on C15 equatorial	10.6